## Reaction energies, computed (gas phase, 298.15 K, ±0.8 kcal/mol)

{"reaction": "CC(=O)N1CCOC(C(C)(C)C)C1 + ClCl (chlorine) -> CC(C)(C)C1CN(C(=O)CCl)CCO1 + Cl (hydrogen chloride)", "type": "chlorination of a saturated carbon", "reaction_enthalpy_kcal_per_mol": -25.5}